Computed forces (±0.009 eV/Å), one bond to hydrogen stretched or pressed. Atoms in the order of the SMILES, hydrogens last

molecule,bond,relaxed length (Å),length (Å),"force on H, away from its neighbour (eV/Å)",energy above the relaxed shape (eV)
CC#C[C@@](O)(C#N)C[Si](C)(C)C,C11–H22,1.091,0.961,6.309,0.361